Reaction thermochemistry, calculated (gas phase, 298.15 K, machine-learned potential, ±0.03 eV)

reaction,heat of reaction (eV)
CC(=O)OC1CCC([N+](=O)[O-])CC1 + 3 [H][H] -> CC(=O)OC1CCC(N)CC1 + 2 O,-4.468
CC(=O)OC1CCC([N+](=O)[O-])CC1 + ClCl -> CC(=O)OC1CCC(Cl)([N+](=O)[O-])CC1 + Cl,-1.175
CC(=O)OC1CCC([N+](=O)[O-])CC1 + C -> CC + O=COC1CCC([N+](=O)[O-])CC1,0.443
CC(=O)OC1CCC([N+](=O)[O-])CC1 + ClCl -> CC(=O)OC1CCC([N+](=O)[O-])CC1Cl + Cl,-1.282